# Calculated vibrations of CN(c1ccc2ccccc2c1)[C@@H]1C[C@@H](CCO)C[C@H]1Cl, C18H22ClNO (gas phase, harmonic)

Harmonic vibrations (cm^-1): 14, 23, 38, 57, 72, 86, 127, 140, 172, 176, 192, 206, 263, 268, 274, 292, 319, 326, 348, 389, 400, 419, 438, 464, 476, 491, 524, 526, 550, 556, 618, 632, 666, 713, 756, 774, 786, 802, 817, 829, 854, 856, 882, 887, 910, 942, 946, 959, 965, 967, 984, 992, 1011, 1040, 1046, 1076, 1089, 1105, 1119, 1136, 1145, 1148, 1150, 1162, 1172, 1181, 1188, 1215, 1230, 1254, 1259, 1263, 1272, 1280, 1292, 1295, 1318, 1322, 1337, 1347, 1355, 1380, 1390, 1403, 1413, 1428, 1435, 1456, 1462, 1476, 1479, 1492, 1495, 1506, 1513, 1531, 1535, 1550, 1621, 1646, 1676, 2982, 3008, 3025, 3032, 3038, 3048, 3051, 3080, 3082, 3094, 3111, 3116, 3128, 3130, 3170, 3173, 3174, 3190, 3195, 3199, 3204, 3858
Zero-point energy: 230.1 kcal/mol
Entropy at 298.15 K (vibrations below 60 cm^-1 counted as 60): 596.6 J/(mol K)
Rotational constants (GHz): 0.483, 0.134, 0.114